Relaxed molecules: computed positions (Å); atoms in the order of the SMILES, hydrogens last

C#CC(=C)CO/C=C\C

Positions:
C1 0.649 0.873 -4.161
C2 0.250 0.722 -3.030
C3 -0.137 0.557 -1.664
C4 -1.396 0.289 -1.304
C5 0.987 0.722 -0.668
O6 0.595 0.467 0.661
C7 0.517 -0.860 0.985
C8 0.002 -1.272 2.142
C9 -0.566 -0.371 3.191
H10 0.975 1.000 -5.163
H11 -2.172 0.185 -2.047
H12 -1.652 0.171 -0.261
H13 1.822 0.073 -0.954
H14 1.345 1.750 -0.695
H15 0.914 -1.545 0.247
H16 0.011 -2.339 2.318
H17 -0.011 -0.461 4.124
H18 -0.530 0.668 2.873
H19 -1.604 -0.629 3.407

C=CCOC(=N)Cc1ccc(N)cc1

Positions:
C1 -0.705 -4.121 3.094
C2 -0.443 -2.997 3.757
C3 -0.209 -1.658 3.144
O4 -0.283 -1.766 1.726
C5 -0.092 -0.618 1.048
N6 0.129 0.477 1.646
C7 -0.185 -0.881 -0.438
C8 0.024 0.342 -1.280
C9 -1.040 1.187 -1.595
C10 -0.847 2.342 -2.340
C11 0.428 2.688 -2.792
N12 0.616 3.812 -3.597
C13 1.497 1.847 -2.481
C14 1.293 0.695 -1.734
H15 -0.861 -5.047 3.624
H16 -0.768 -4.134 2.016
H17 -0.384 -3.008 4.839
H18 -0.947 -0.933 3.492
H19 0.770 -1.264 3.425
H20 0.247 1.216 0.960
H21 0.551 -1.650 -0.680
H22 -1.164 -1.324 -0.630
H23 -2.036 0.938 -1.253
H24 -1.690 2.977 -2.580
H25 1.548 4.191 -3.569
H26 -0.076 4.533 -3.472
H27 2.491 2.095 -2.831
H28 2.138 0.059 -1.501

CC(=O)[C@@H]1CC=CC(=O)C1

Positions:
C1 -0.013 2.238 1.729
C2 -0.811 1.455 0.717
O3 -2.000 1.631 0.570
C4 -0.056 0.420 -0.102
C5 -0.882 -0.089 -1.273
C6 -0.207 -1.228 -1.973
C7 0.737 -1.991 -1.404
C8 1.148 -1.793 -0.004
O9 2.033 -2.450 0.506
C10 0.377 -0.753 0.784
H11 0.307 1.581 2.538
H12 0.886 2.651 1.272
H13 -0.628 3.034 2.137
H14 0.851 0.899 -0.485
H15 -1.865 -0.404 -0.913
H16 -1.075 0.719 -1.980
H17 -0.511 -1.436 -2.991
H18 1.223 -2.797 -1.937
H19 -0.513 -1.244 1.189
H20 1.000 -0.444 1.622

C[C@@H](O)[C@H](O)[SiH3]

Positions:
C1 -0.876 1.010 -1.086
C2 -0.382 0.698 0.312
O3 -1.429 0.875 1.274
C4 0.057 -0.745 0.482
O5 0.439 -0.983 1.835
Si6 1.554 -1.240 -0.559
H7 -0.069 0.938 -1.816
H8 -1.276 2.022 -1.129
H9 -1.666 0.317 -1.370
H10 0.457 1.349 0.576
H11 -1.595 1.813 1.379
H12 -0.801 -1.378 0.216
H13 -0.246 -0.576 2.377
H14 1.189 -1.290 -1.990
H15 2.018 -2.568 -0.127
H16 2.627 -0.242 -0.374

CC(=O)NC[SiH2]c1ccc(N)cc1

Positions:
C1 3.254 -0.275 -0.929
C2 2.273 0.846 -0.718
O3 2.137 1.396 0.370
N4 1.523 1.206 -1.777
C5 0.520 2.253 -1.670
Si6 -0.457 2.272 -0.039
C7 -0.944 0.560 0.499
C8 -2.089 -0.029 -0.053
C9 -2.492 -1.313 0.290
C10 -1.761 -2.053 1.220
N11 -2.126 -3.363 1.530
C12 -0.624 -1.477 1.790
C13 -0.225 -0.198 1.433
H14 2.940 -1.118 -0.315
H15 3.321 -0.596 -1.966
H16 4.233 0.046 -0.583
H17 1.671 0.748 -2.657
H18 -0.204 2.100 -2.471
H19 0.971 3.237 -1.828
H20 -1.718 2.951 -0.441
H21 0.154 3.089 1.019
H22 -2.688 0.527 -0.764
H23 -3.379 -1.743 -0.159
H24 -1.806 -3.680 2.431
H25 -3.102 -3.566 1.394
H26 -0.050 -2.040 2.516
H27 0.668 0.219 1.880

NC(=O)C1C=CCC=C1

Positions:
N1 0.477 0.292 -2.328
C2 0.455 -0.937 -1.753
O3 0.359 -1.966 -2.393
C4 0.522 -0.951 -0.223
C5 -0.887 -1.078 0.290
C6 -1.453 -0.199 1.116
C7 -0.751 1.007 1.654
C8 0.670 1.103 1.194
C9 1.240 0.227 0.365
H10 0.451 1.121 -1.763
H11 0.305 0.355 -3.314
H12 1.066 -1.870 0.006
H13 -1.446 -1.933 -0.068
H14 -2.477 -0.358 1.433
H15 -0.778 0.995 2.747
H16 -1.295 1.913 1.368
H17 1.260 1.926 1.579
H18 2.280 0.353 0.089

C#CC[C@@H](Cc1ccc([N+](=O)[O-])cc1)N=O

Positions:
C1 0.026 3.853 0.829
C2 0.420 2.793 1.246
C3 0.862 1.498 1.754
C4 -0.316 0.668 2.243
C5 -1.366 0.336 1.171
C6 -0.782 -0.353 -0.033
C7 -0.558 -1.732 -0.024
C8 0.006 -2.370 -1.120
C9 0.341 -1.607 -2.226
N10 0.937 -2.273 -3.393
O11 1.116 -3.480 -3.325
O12 1.217 -1.579 -4.358
C13 0.132 -0.239 -2.274
C14 -0.431 0.382 -1.167
N15 0.090 -0.631 2.860
O16 1.278 -0.837 2.860
H17 -0.299 4.796 0.465
H18 1.567 1.642 2.572
H19 1.396 0.955 0.974
H20 -0.836 1.181 3.058
H21 -1.838 1.270 0.872
H22 -2.126 -0.294 1.632
H23 -0.827 -2.312 0.849
H24 0.184 -3.433 -1.129
H25 0.406 0.315 -3.157
H26 -0.598 1.450 -1.180

C=C[C@@H]1CC[C@H](c2ccc(OC)cc2)C1=O

Positions:
C1 1.752 0.675 -3.594
C2 1.592 1.709 -2.768
C3 2.259 1.894 -1.429
C4 3.176 0.761 -0.979
C5 2.235 -0.258 -0.326
C6 1.228 0.602 0.448
C7 -0.102 -0.027 0.732
C8 -0.535 -0.256 2.029
C9 -1.768 -0.853 2.297
C10 -2.587 -1.227 1.239
O11 -3.806 -1.816 1.377
C12 -4.252 -2.055 2.697
C13 -2.171 -0.995 -0.074
C14 -0.947 -0.403 -0.319
C15 1.138 1.890 -0.381
O16 0.314 2.758 -0.247
H17 1.216 0.632 -4.530
H18 2.419 -0.146 -3.370
H19 0.900 2.499 -3.035
H20 2.737 2.875 -1.414
H21 3.875 1.143 -0.232
H22 3.767 0.341 -1.790
H23 2.755 -0.964 0.320
H24 1.707 -0.831 -1.089
H25 1.685 0.910 1.395
H26 0.097 0.034 2.860
H27 -2.067 -1.013 3.321
H28 -3.571 -2.723 3.229
H29 -4.352 -1.122 3.255
H30 -5.223 -2.527 2.604
H31 -2.827 -1.285 -0.883
H32 -0.644 -0.222 -1.344